Electron affinities of radicals (calculated, gas phase, 298.15 K, ±0.5 kcal/mol):

| radical | anion | electron affinity (kcal/mol) |
| --- | --- | --- |
| [CH2]C(=O)NC=C(C)O | [CH2-]C(=O)NC=C(C)O | 46.6 |
| CC(=O)[N]C=C(C)O | CC(=O)[N-]C=C(C)O | 51.1 |
| CC(=O)NC=C(C)[O] | CC(=O)NC=C(C)[O-] | 41.8 |